# Conformers (calculated, isolated molecules, atoms numbered as in the SMILES, hydrogens last, ±0.4 kJ/mol)

## O=CS/C(=N/OCCO)c1ncn[nH]1

| conformer | shape | relative energy (kJ/mol) |
| --- | --- | --- |
| 1 | O1-C2-S3-C4 -6°; C2-S3-C4-N5 115°; C4-N5-O6-C7 149°; N5-O6-C7-C8 -80°; O6-C7-C8-O9 -57°; hydrogen bond N14-H···O9 2.08 Å | 0.0 |
| 2 | O1-C2-S3-C4 5°; C2-S3-C4-N5 -111°; C4-N5-O6-C7 180°; N5-O6-C7-C8 61°; O6-C7-C8-O9 -82°; hydrogen bond O9-H···N5 2.15 Å; hydrogen bond N14-H···O6 2.09 Å | 2.1 |
| 3 | O1-C2-S3-C4 177°; C2-S3-C4-N5 133°; C4-N5-O6-C7 157°; N5-O6-C7-C8 -177°; O6-C7-C8-O9 56°; hydrogen bond N14-H···O9 2.16 Å | 3.5 |
| 4 | O1-C2-S3-C4 178°; C2-S3-C4-N5 126°; C4-N5-O6-C7 -152°; N5-O6-C7-C8 84°; O6-C7-C8-O9 55°; hydrogen bond N14-H···O9 2.13 Å | 5.0 |
| 5 | O1-C2-S3-C4 -5°; C2-S3-C4-N5 110°; C4-N5-O6-C7 -175°; N5-O6-C7-C8 75°; O6-C7-C8-O9 66°; hydrogen bond N14-H···O6 2.07 Å | 6.7 |

## O=CSc1ccn[nH]1

| conformer | shape | relative energy (kJ/mol) |
| --- | --- | --- |
| 1 | O1-C2-S3-C4 0°; C2-S3-C4-C5 -180°; hydrogen bond N8-H···O1 2.02 Å | 0.0 |
| 2 | O1-C2-S3-C4 179°; C2-S3-C4-C5 86° | 3.4 |
| 3 | O1-C2-S3-C4 2°; C2-S3-C4-C5 101° | 4.6 |

## O=CSc1nc(NC(=O)N[C@@H]2Nc3nn[nH]c3C[C@@H]2B(O)O)cs1

| conformer | shape | relative energy (kJ/mol) |
| --- | --- | --- |
| 1 | O1-C2-S3-C4 -178°; C2-S3-C4-N5 46°; N5-C6-N7-C8 177°; C6-N7-C8-O9 2°; N7-C8-N10-C11 -171° | 0.0 |
| 2 | O1-C2-S3-C4 178°; C2-S3-C4-N5 -47°; N5-C6-N7-C8 180°; C6-N7-C8-O9 1°; N7-C8-N10-C11 170° | 16.4 |
| 3 | O1-C2-S3-C4 178°; C2-S3-C4-N5 -45°; N5-C6-N7-C8 179°; C6-N7-C8-O9 -1°; N7-C8-N10-C11 -175° | 18.7 |
| 4 | O1-C2-S3-C4 -178°; C2-S3-C4-N5 40°; N5-C6-N7-C8 156°; C6-N7-C8-O9 153°; N7-C8-N10-C11 161° | 28.2 |
| 5 | O1-C2-S3-C4 178°; C2-S3-C4-N5 -48°; N5-C6-N7-C8 179°; C6-N7-C8-O9 -2°; N7-C8-N10-C11 22°; hydrogen bond N10-H···O22 2.26 Å | 29.0 |

## O=CSc1nc(NC(=O)N[C@@H]2Nc3nn[nH]c3C[C@H]2B(O)O)cs1

| conformer | shape | relative energy (kJ/mol) |
| --- | --- | --- |
| 1 | O1-C2-S3-C4 172°; C2-S3-C4-N5 -46°; N5-C6-N7-C8 0°; C6-N7-C8-O9 167°; N7-C8-N10-C11 170°; hydrogen bond N10-H···N5 1.94 Å; hydrogen bond N16-H···O1 2.28 Å | 0.0 |
| 2 | O1-C2-S3-C4 -179°; C2-S3-C4-N5 49°; N5-C6-N7-C8 23°; C6-N7-C8-O9 168°; N7-C8-N10-C11 169°; hydrogen bond N10-H···N5 1.98 Å; hydrogen bond O21-H···O9 1.78 Å | 23.0 |
| 3 | O1-C2-S3-C4 178°; C2-S3-C4-N5 -41°; N5-C6-N7-C8 -169°; C6-N7-C8-O9 -7°; N7-C8-N10-C11 -49°; hydrogen bond O21-H···O9 1.91 Å | 25.9 |
| 4 | O1-C2-S3-C4 178°; C2-S3-C4-N5 -45°; N5-C6-N7-C8 176°; C6-N7-C8-O9 2°; N7-C8-N10-C11 -172° | 39.3 |
| 5 | O1-C2-S3-C4 -180°; C2-S3-C4-N5 48°; N5-C6-N7-C8 27°; C6-N7-C8-O9 -148°; N7-C8-N10-C11 23°; hydrogen bond N12-H···N5 2.27 Å | 74.2 |

## O=Cc1[nH]c(B(O)O)c2c(NCc3cccnc3)cnnc12

| conformer | shape | relative energy (kJ/mol) |
| --- | --- | --- |
| 1 | O1-C2-C3-N4 0°; N4-C5-B6-O7 -179°; C5-B6-O7-H25 179°; C5-B6-O8-H26 -180°; C9-C10-N11-C12 -175°; hydrogen bond N11-H···O7 1.97 Å | 0.0 |
| 2 | O1-C2-C3-N4 0°; N4-C5-B6-O7 0°; C5-B6-O7-H25 180°; C5-B6-O8-H26 180°; C9-C10-N11-C12 -179°; hydrogen bond N11-H···O8 1.97 Å | 0.8 |
| 3 | O1-C2-C3-N4 1°; N4-C5-B6-O7 166°; C5-B6-O7-H25 -2°; C5-B6-O8-H26 176°; C9-C10-N11-C12 176° | 1.7 |
| 4 | O1-C2-C3-N4 0°; N4-C5-B6-O7 -180°; C5-B6-O7-H25 180°; C5-B6-O8-H26 -180°; C9-C10-N11-C12 178°; hydrogen bond N11-H···O7 1.97 Å | 2.2 |
| 5 | O1-C2-C3-N4 0°; N4-C5-B6-O7 178°; C5-B6-O7-H25 180°; C5-B6-O8-H26 179°; C9-C10-N11-C12 174°; hydrogen bond N11-H···O7 1.97 Å | 2.3 |

## O=Cc1[nH]cnc1[C@@H](CO)B(O)O

| conformer | shape | relative energy (kJ/mol) |
| --- | --- | --- |
| 1 | O1-C2-C3-N4 1°; N6-C7-C8-C9 -21°; C7-C8-C9-O10 -176°; C8-C9-O10-H20 179°; C7-C8-B11-O12 31°; hydrogen bond O13-H···O10 1.88 Å | 0.0 |
| 2 | O1-C2-C3-N4 0°; N6-C7-C8-C9 -84°; C7-C8-C9-O10 -63°; C8-C9-O10-H20 70°; C7-C8-B11-O12 157°; hydrogen bond O13-H···N6 1.92 Å | 2.4 |
| 3 | O1-C2-C3-N4 -1°; N6-C7-C8-C9 96°; C7-C8-C9-O10 -172°; C8-C9-O10-H20 177°; C7-C8-B11-O12 20°; hydrogen bond O13-H···O10 1.90 Å | 4.2 |
| 4 | O1-C2-C3-N4 -1°; N6-C7-C8-C9 98°; C7-C8-C9-O10 74°; C8-C9-O10-H20 -172°; C7-C8-B11-O12 74°; hydrogen bond O13-H···O10 1.91 Å | 4.4 |
| 5 | O1-C2-C3-N4 0°; N6-C7-C8-C9 -96°; C7-C8-C9-O10 67°; C8-C9-O10-H20 -178°; C7-C8-B11-O12 -103°; hydrogen bond O12-H···O10 1.94 Å | 22.4 |